Calculated positions (Å) and forces (eV/Å, ±0.009), distorted molecules. Atoms in the order of the SMILES, hydrogens last

O=NOCC(=O)O

Energy above the relaxed shape: 0.40 eV

atom,x (Å),y (Å),z (Å),Fx (eV/Å),Fy (eV/Å),Fz (eV/Å)
O1,2.99,1.11,0.17,-1.79,-0.76,0.48
N2,1.85,1.03,0.46,0.94,0.11,-0.32
O3,1.35,-0.37,0.57,0.35,0.82,0.15
C4,-0.07,-0.31,0.76,1.97,1.03,-2.93
C5,-0.71,-0.23,-0.64,-0.50,2.04,0.13
O6,-0.20,0.13,-1.66,1.09,-0.43,-0.25
O7,-2.03,-0.34,-0.56,-0.73,-0.96,1.81
H8,-0.29,-1.26,1.08,-0.88,-2.18,1.65
H9,-0.35,0.51,1.39,-0.38,0.13,0.25
H10,-2.44,-0.23,-1.40,-0.06,0.20,-0.97

C#CCCC(=O)O[C@@H](C)COC

Energy above the relaxed shape: 10.56 eV

atom,x (Å),y (Å),z (Å),Fx (eV/Å),Fy (eV/Å),Fz (eV/Å)
C1,-3.08,-0.77,-4.44,-5.90,-2.92,-4.14
C2,-2.30,-0.60,-3.58,4.05,2.74,2.68
C3,-1.25,0.16,-2.75,1.63,-10.54,-3.52
C4,-1.49,-0.23,-1.41,-0.78,0.72,3.65
C5,-0.47,0.11,-0.47,7.99,9.34,2.00
O6,0.71,1.03,-0.87,-5.40,-5.15,1.02
O7,-0.69,0.17,0.83,-0.54,-2.07,-0.15
C8,0.46,0.45,1.94,1.17,4.06,-8.11
C9,-0.24,1.01,3.06,-4.30,1.80,-0.55
C10,1.27,-0.86,2.00,-5.89,8.59,14.14
O11,1.83,-1.33,1.08,5.20,-4.31,-9.18
C12,2.89,-0.51,0.67,4.77,-4.18,-3.59
H13,-4.00,-1.25,-5.02,2.79,1.54,1.42
H14,-0.13,-0.11,-3.32,-2.67,-0.33,2.25
H15,-1.17,1.01,-3.11,-0.43,9.03,-1.97
H16,-1.44,-1.23,-1.14,-0.77,-2.64,-1.03
H17,-2.46,0.10,-0.98,0.60,-0.02,-0.48
H18,0.95,1.39,1.22,-0.70,-2.74,2.27
H19,-1.04,2.03,2.85,2.48,-3.19,-0.12
H20,-0.91,0.23,3.44,0.42,0.44,1.00
H21,0.50,1.47,3.62,1.02,0.25,2.04
H22,0.49,-1.33,2.56,0.05,-2.38,0.01
H23,2.02,-0.38,2.99,-1.15,-1.57,-2.03
H24,3.78,-0.63,1.41,-1.79,0.92,-0.73
H25,3.46,-1.35,-0.34,-1.69,2.88,2.65
H26,2.65,0.44,0.21,-0.16,-0.28,0.45

CSC1=C[C@@H]2CC[C@H]1C2

Energy above the relaxed shape: 5.22 eV

atom,x (Å),y (Å),z (Å),Fx (eV/Å),Fy (eV/Å),Fz (eV/Å)
C1,-2.39,0.62,2.21,-0.37,-3.74,0.47
S2,-2.39,0.09,0.50,0.16,-0.15,-1.95
C3,-0.70,-0.33,0.12,-8.07,0.26,-0.74
C4,0.16,-0.29,1.01,6.95,1.45,4.03
C5,1.45,-0.40,0.15,4.10,0.46,6.63
C6,1.60,0.87,-0.74,2.23,-3.40,-1.86
C7,0.48,0.61,-1.73,-3.38,1.68,5.83
C8,-0.13,-0.77,-1.12,-8.04,5.54,-7.79
C9,0.98,-1.42,-0.71,3.76,-8.82,-4.10
H10,-1.69,1.46,2.39,-1.10,-0.40,0.15
H11,-3.58,0.69,2.20,2.70,0.50,1.17
H12,-2.00,-0.46,2.81,-1.30,3.46,-1.10
H13,0.21,0.10,2.02,-0.45,-0.05,-0.03
H14,2.44,-0.68,0.84,-2.44,0.79,-1.92
H15,1.59,1.80,-0.20,0.37,0.17,-0.08
H16,2.54,0.55,-1.35,-0.82,1.67,1.32
H17,-0.24,1.46,-1.58,0.06,-0.94,-0.33
H18,0.64,0.57,-2.70,1.51,-0.53,-4.85
H19,-1.04,-1.04,-1.99,2.79,-0.26,2.52
H20,0.43,-2.48,-0.43,2.54,2.03,0.59
H21,1.69,-1.65,-1.65,-1.21,0.29,2.02

C#CCC(=O)C(=O)CSC

Energy above the relaxed shape: 2.88 eV

atom,x (Å),y (Å),z (Å),Fx (eV/Å),Fy (eV/Å),Fz (eV/Å)
C1,0.43,2.73,-0.06,-4.54,-4.38,-4.74
C2,-0.34,2.07,-0.78,1.37,1.87,2.35
C3,-1.36,1.28,-1.45,-1.01,-1.63,0.00
C4,-1.56,-0.18,-0.76,3.75,4.00,-1.83
O5,-2.59,-0.54,-0.39,-3.54,-1.64,1.21
C6,-0.27,-0.97,-0.62,1.76,2.10,-5.43
O7,0.63,-0.87,-1.47,-1.66,0.39,1.12
C8,-0.20,-1.84,0.41,-1.17,-5.78,5.87
S9,0.24,-0.93,1.96,0.45,-0.63,-1.16
C10,1.93,-0.54,1.40,-8.07,12.80,2.24
H11,0.92,3.29,0.57,2.59,2.66,2.87
H12,-2.42,1.68,-1.47,1.62,-0.07,0.04
H13,-0.98,1.07,-2.45,-0.37,0.03,-0.12
H14,0.37,-2.77,0.41,1.36,0.81,-0.84
H15,-1.12,-2.46,0.59,-0.22,1.67,0.04
H16,2.26,0.12,2.27,-0.13,-0.98,-0.69
H17,1.81,0.38,0.64,0.73,-2.74,0.74
H18,2.53,-1.21,1.34,7.07,-8.48,-1.70